Isomers (calculated, gas phase, 298.15 K, ±0.3 kcal/mol)

C14H23ClN4Si

| isomer | relative enthalpy (kcal/mol) |
| --- | --- |
| C[Si](C)(CCl)[C@@H]1CN[C@@H](/C=N\[C@H]2CCc3[nH]cnc32)C1 | 3.0 |
| C[Si](C)(CCl)[C@@H]1CN[C@@H](/C=N\[C@@H]2CCc3[nH]cnc32)C1 | 5.2 |
| C[Si](C)(CCl)[C@@H]1CN[C@@H](/C=N/[C@H]2CCc3[nH]cnc32)C1 | 0.0 |
| C[Si](C)(CCl)[C@@H]1CN[C@@H](/C=N/[C@@H]2CCc3[nH]cnc32)C1 | 1.1 |

C6H5NO5

| isomer | relative enthalpy (kcal/mol) |
| --- | --- |
| C=C/C=C(\C(=O)O)C(=O)[N+](=O)[O-] | 0.2 |
| C=C/C=C(/C(=O)O)C(=O)[N+](=O)[O-] | 0.0 |

C17H22N2O

| isomer | relative enthalpy (kcal/mol) |
| --- | --- |
| C[C@@H]1C[C@H]2OCC[C@@H]2N[C@@H]1Cc1cccc2c[nH]cc12 | 1.8 |
| C[C@@H]1C[C@@H]2OCC[C@H]2N[C@@H]1Cc1cccc2c[nH]cc12 | 2.5 |
| C[C@@H]1C[C@@H]2OCC[C@@H]2N[C@H]1Cc1cccc2c[nH]cc12 | 0.0 |
| C[C@@H]1C[C@@H]2OCC[C@H]2N[C@H]1Cc1cccc2c[nH]cc12 | 0.2 |

C13H15N3O3

| isomer | relative enthalpy (kcal/mol) |
| --- | --- |
| CCOc1ccc2nncc(/C=N\O)c2c1OCC | 2.5 |
| CCOc1ccc2nncc(/C=N/O)c2c1OCC | 0.0 |

C19H32O5

| isomer | relative enthalpy (kcal/mol) |
| --- | --- |
| CCOC1(OCCO[C@@]2(C(=O)OC)CC[C@@H]3CC[C@H]32)CCCCC1 | 19.7 |
| CCOC1(OCCO[C@@]2(C(=O)OC)CC[C@H]3CC[C@H]32)CCCCC1 | 3.4 |
| CCOC1(OCCO[C@@]2(C(=O)OC)CC[C@@H]3CC[C@@H]32)CCCCC1 | 0.0 |

C13H20ClNO3S2

| isomer | relative enthalpy (kcal/mol) |
| --- | --- |
| O=[N+]([O-])[C@@]1(S[C@H]2SCC[C@@H]2Cl)CC[C@@H]2CCCCO[C@@H]21 | 2.5 |
| O=[N+]([O-])[C@@]1(S[C@@H]2SCC[C@H]2Cl)CC[C@H]2CCCCO[C@H]21 | 0.0 |
| O=[N+]([O-])[C@@]1(S[C@@H]2SCC[C@@H]2Cl)CC[C@@H]2CCCCO[C@@H]21 | 1.5 |
| O=[N+]([O-])[C@@]1(S[C@@H]2SCC[C@H]2Cl)CC[C@@H]2CCCCO[C@H]21 | 1.6 |

C9H8FN

| isomer | relative enthalpy (kcal/mol) |
| --- | --- |
| F/N=C\C=C/c1ccccc1 | 4.4 |
| F/N=C/C=C/c1ccccc1 | 0.0 |
| F/N=C\C=C\c1ccccc1 | 0.1 |
| F/N=C/C=C\c1ccccc1 | 4.1 |

C13H14F3N3O3

| isomer | relative enthalpy (kcal/mol) |
| --- | --- |
| NC(=O)c1cccc(/N=N/[C@@H]2CCO[C@@H](OC(F)(F)F)C2)c1 | 0.0 |
| NC(=O)c1cccc(/N=N/[C@@H]2CCO[C@H](OC(F)(F)F)C2)c1 | 2.2 |